Conformers of COCOC(=O)c1cccc(C=O)c1, calculated (isolated molecules, atoms numbered as in the SMILES, hydrogens last, ±0.4 kJ/mol):

conformer	shape	ΔE (kJ/mol)
1	C1-O2-C3-O4 -74°; O2-C3-O4-C5 102°; C3-O4-C5-O6 1°; O4-C5-C7-C8 -180°; C10-C11-C12-O13 -180°	0.00
2	C1-O2-C3-O4 -72°; O2-C3-O4-C5 178°; C3-O4-C5-O6 0°; O4-C5-C7-C8 -2°; C10-C11-C12-O13 0°	0.16
3	C1-O2-C3-O4 -72°; O2-C3-O4-C5 179°; C3-O4-C5-O6 -1°; O4-C5-C7-C8 177°; C10-C11-C12-O13 0°	0.26
4	C1-O2-C3-O4 -68°; O2-C3-O4-C5 -176°; C3-O4-C5-O6 1°; O4-C5-C7-C8 -178°; C10-C11-C12-O13 -180°	1.17
5	C1-O2-C3-O4 -72°; O2-C3-O4-C5 178°; C3-O4-C5-O6 0°; O4-C5-C7-C8 -4°; C10-C11-C12-O13 179°	3.43